Molecules relaxed and distorted: calculated positions (nm); atoms in the order of the SMILES, hydrogens last

O=C(O)C[C@H]1CCC1=O

Relaxed:
Positions:
O1 0.1309 0.1357 0.0038
C2 0.0846 0.1183 -0.1061
O3 0.1289 0.1839 -0.2149
C4 -0.0273 0.0238 -0.1400
C5 -0.0748 -0.0554 -0.0201
C6 0.0251 -0.1390 0.0649
C7 -0.0241 -0.0696 0.1948
C8 -0.1080 0.0232 0.1075
O9 -0.1738 0.1213 0.1277
H10 0.1986 0.2433 -0.1844
H11 -0.1088 0.0838 -0.1809
H12 0.0065 -0.0413 -0.2206
H13 -0.1619 -0.1147 -0.0484
H14 0.1290 -0.1167 0.0427
H15 0.0091 -0.2463 0.0607
H16 -0.0853 -0.1320 0.2598
H17 0.0513 -0.0183 0.2539

34.8 kJ/mol higher:
Positions:
O1 0.1285 0.1384 0.0031
C2 0.0858 0.1195 -0.1025
O3 0.1281 0.1828 -0.2123
C4 -0.0261 0.0245 -0.1377
C5 -0.0766 -0.0570 -0.0232
C6 0.0242 -0.1369 0.0642
C7 -0.0205 -0.0707 0.1938
C8 -0.1055 0.0254 0.1075
O9 -0.1710 0.1228 0.1297
H10 0.1972 0.2428 -0.1829
H11 -0.1106 0.0844 -0.1775
H12 0.0038 -0.0394 -0.2156
H13 -0.1594 -0.1176 -0.0454
H14 0.1302 -0.1158 0.0412
H15 0.0106 -0.2505 0.0624
H16 -0.0876 -0.1338 0.2589
H17 0.0526 -0.0153 0.2515

CS(=O)(=O)[SiH2]CC(=O)O

30.1 kJ/mol higher:
Positions:
C1 -0.1969 -0.1235 -0.0286
S2 -0.1123 -0.0077 -0.1300
O3 0.0048 -0.0819 -0.1831
O4 -0.2065 0.0467 -0.2195
Si5 -0.0260 0.1551 -0.0045
C6 0.1480 0.1048 0.0301
C7 0.1585 -0.0286 0.1040
O8 0.0621 -0.0831 0.1565
O9 0.2813 -0.0814 0.1012
H10 -0.1333 -0.1660 0.0486
H11 -0.2364 -0.2030 -0.0966
H12 -0.2815 -0.0718 0.0184
H13 -0.1154 0.1670 0.1195
H14 -0.0361 0.2657 -0.0902
H15 0.1958 0.1790 0.0962
H16 0.2122 0.1041 -0.0646
H17 0.2740 -0.1650 0.1449

Relaxed:
Positions:
C1 -0.1990 -0.1247 -0.0277
S2 -0.1092 -0.0120 -0.1304
O3 0.0061 -0.0824 -0.1823
O4 -0.2040 0.0469 -0.2221
Si5 -0.0278 0.1503 -0.0032
C6 0.1499 0.1045 0.0319
C7 0.1573 -0.0278 0.1018
O8 0.0635 -0.0815 0.1557
O9 0.2801 -0.0811 0.1000
H10 -0.1326 -0.1643 0.0485
H11 -0.2332 -0.2030 -0.0953
H12 -0.2839 -0.0725 0.0157
H13 -0.1112 0.1648 0.1169
H14 -0.0350 0.2689 -0.0898
H15 0.1978 0.1798 0.0949
H16 0.2070 0.0999 -0.0608
H17 0.2744 -0.1658 0.1461